Bond dissociation enthalpy by substituent (calculated, isolated molecules, 298.15 K, ±0.6 kcal/mol):

substituent,molecule,product,bond dissociation enthalpy (kcal/mol)
tert-butyl,CC(C)(C)c1cccc(Cc2ccccc2)c1,CC(C)(C)c1c[c]cc(Cc2ccccc2)c1 + [H],112.0
isopropyl,CC(C)c1cccc(Cc2ccccc2)c1,CC(C)c1c[c]cc(Cc2ccccc2)c1 + [H],112.2
ethyl,CCc1cccc(Cc2ccccc2)c1,CCc1c[c]cc(Cc2ccccc2)c1 + [H],112.3
aminomethyl,NCc1cccc(Cc2ccccc2)c1,NCc1c[c]cc(Cc2ccccc2)c1 + [H],112.3
methyl,Cc1cccc(Cc2ccccc2)c1,Cc1c[c]cc(Cc2ccccc2)c1 + [H],112.3
amino,Nc1cccc(Cc2ccccc2)c1,Nc1c[c]cc(Cc2ccccc2)c1 + [H],112.3
hydroxymethyl,OCc1cccc(Cc2ccccc2)c1,OCc1c[c]cc(Cc2ccccc2)c1 + [H],112.4
H,benzylbenzene (c1ccc(Cc2ccccc2)cc1),[c]1cccc(Cc2ccccc2)c1 + [H],112.4
methoxy,COc1cccc(Cc2ccccc2)c1,COc1c[c]cc(Cc2ccccc2)c1 + [H],112.5
acetyl,CC(=O)c1cccc(Cc2ccccc2)c1,CC(=O)c1c[c]cc(Cc2ccccc2)c1 + [H],112.6
bromo,Brc1cccc(Cc2ccccc2)c1,Brc1c[c]cc(Cc2ccccc2)c1 + [H],112.6
chloro,Clc1cccc(Cc2ccccc2)c1,Clc1c[c]cc(Cc2ccccc2)c1 + [H],112.7
carbamoyl,NC(=O)c1cccc(Cc2ccccc2)c1,NC(=O)c1c[c]cc(Cc2ccccc2)c1 + [H],112.7
methoxycarbonyl,COC(=O)c1cccc(Cc2ccccc2)c1,COC(=O)c1c[c]cc(Cc2ccccc2)c1 + [H],112.8
formyl,O=Cc1cccc(Cc2ccccc2)c1,O=Cc1c[c]cc(Cc2ccccc2)c1 + [H],112.8
carboxy,O=C(O)c1cccc(Cc2ccccc2)c1,O=C(O)c1c[c]cc(Cc2ccccc2)c1 + [H],112.9
fluoro,Fc1cccc(Cc2ccccc2)c1,Fc1c[c]cc(Cc2ccccc2)c1 + [H],112.9
methylsulfonyl,CS(=O)(=O)c1cccc(Cc2ccccc2)c1,CS(=O)(=O)c1c[c]cc(Cc2ccccc2)c1 + [H],113.0
trifluoromethyl,FC(F)(F)c1cccc(Cc2ccccc2)c1,FC(F)(F)c1c[c]cc(Cc2ccccc2)c1 + [H],113.1
nitro,O=[N+]([O-])c1cccc(Cc2ccccc2)c1,O=[N+]([O-])c1c[c]cc(Cc2ccccc2)c1 + [H],113.3